## Deprotonation enthalpies (calculated, isolated molecules, 298.15 K, from a machine-learned potential, ±2 kJ/mol)

### COC(=O)NCC(C)(C)C

| ion formed | atom | deprotonation enthalpy (kJ/mol) |
| --- | --- | --- |
| COC(=O)[N-]CC(C)(C)C | N | 1500.6 |

### COC(=O)NCC(C)=O

| ion formed | atom | deprotonation enthalpy (kJ/mol) |
| --- | --- | --- |
| COC(=O)[N-]CC(C)=O | N | 1476.5 |
| COC(=O)N[CH-]C(C)=O | C | 1484.6 |
| [CH2-]C(=O)CNC(=O)OC | C | 1492.1 |